**Proton affinities (calculated, gas phase, 298.15 K, machine-learned potential, ±0.6 kcal/mol)**

**COCOc1cccc(O)c1**

ion formed,atom,proton affinity (kcal/mol)
C[OH+]COc1cccc(O)c1,O,193.6
COC[OH+]c1cccc(O)c1,O,191.5
COCOc1cccc([OH2+])c1,O,181.3

**COCOc1cccc(OC(C)=O)c1**

ion formed,atom,proton affinity (kcal/mol)
C[OH+]COc1cccc(OC(C)=O)c1,O,202.0
COC[OH+]c1cccc(OC(C)=O)c1,O,191.2
COCOc1cccc([OH+]C(C)=O)c1,O,184.6

**COCOc1cccc(S(C)(=O)=O)c1**

ion formed,atom,proton affinity (kcal/mol)
COCOc1cccc(S(C)(=O)=[OH+])c1,O,200.9
C[OH+]COc1cccc(S(C)(=O)=O)c1,O,189.4